Effects of one substituent (calculated, gas phase, 298.15 K, ±2 kJ/mol)

Bond dissociation enthalpy:

| substituent | molecule | product | bond dissociation enthalpy (kJ/mol) |
| --- | --- | --- | --- |
| dimethylamino | C#CCOC(=O)c1cccc(N(C)C)c1 | C#CCOC(=O)c1cc[c]c(N(C)C)c1 + [H] | 466 |
| cyclopropyl | C#CCOC(=O)c1cccc(C2CC2)c1 | C#CCOC(=O)c1cc[c]c(C2CC2)c1 + [H] | 470 |
| acetamido | C#CCOC(=O)c1cccc(NC(C)=O)c1 | C#CCOC(=O)c1cc[c]c(NC(C)=O)c1 + [H] | 474 |
| acetyl | C#CCOC(=O)c1cccc(C(C)=O)c1 | C#CCOC(=O)c1cc[c]c(C(C)=O)c1 + [H] | 471 |
| vinyl | C#CCOC(=O)c1cccc(C=C)c1 | C#CCOC(=O)c1cc[c]c(C=C)c1 + [H] | 473 |

Deprotonation enthalpy:

| substituent | molecule | product | deprotonation enthalpy (kJ/mol) |
| --- | --- | --- | --- |
| dimethylamino | CN(C)CC(O)CC(=O)O | CN(C)CC(O)[CH-]C(=O)O | 1508 |
| mercapto | O=C(O)CC(O)CS | O=C(O)[CH-]C(O)CS | 1489 |
| phenyl | O=C(O)CC(O)Cc1ccccc1 | O=C(O)[CH-]C(O)Cc1ccccc1 | 1500 |
| acetamido | CC(=O)NCC(O)CC(=O)O | CC(=O)NCC(O)[CH-]C(=O)O | 1465 |
| chloro | O=C(O)CC(O)CCl | O=C(O)[CH-]C(O)CCl | 1475 |

Loss of hydrogen from the alcohol:

| substituent | molecule | product | reaction enthalpy (kJ/mol) |
| --- | --- | --- | --- |
| silyl | CC#CCC([SiH3])CO | CC#CCC([SiH3])C=O + [H][H] | 64 |
| cyanomethyl | CC#CCC(CO)CC#N | CC#CCC(C=O)CC#N + [H][H] | 81 |
| 2-thienyl | CC#CCC(CO)c1cccs1 | CC#CCC(C=O)c1cccs1 + [H][H] | 79 |
| chloro | CC#CCC(Cl)CO | CC#CCC(Cl)C=O + [H][H] | 90 |
| 4-fluorophenyl | CC#CCC(CO)c1ccc(F)cc1 | CC#CCC(C=O)c1ccc(F)cc1 + [H][H] | 73 |